Calculated positions (bohr), relaxed positions (bohr), forces (hartree/bohr, ±0.00018) and work on the way back, half of force times distance (hartree), distorted molecules. Atoms in the order of the SMILES, hydrogens last

## C=C[C@H](C#N)OC/C=C/c1ccco1

atom x y z x0 y0 z0 Fx Fy Fz work
C1 -2.314 7.467 -3.728 -2.314 7.467 -3.728 0.0006 -0.0007 0.0005 0.0000
C2 -2.169 4.962 -3.844 -2.169 4.962 -3.844 0.0004 -0.0002 -0.0009 0.0000
C3 -0.363 3.363 -2.357 -0.363 3.363 -2.357 0.0071 -0.0072 0.0030 0.0000
C4 1.363 4.893 -0.775 1.363 4.893 -0.775 -0.0015 -0.0016 -0.0011 0.0000
N5 2.741 6.024 0.486 2.741 6.024 0.486 0.0018 0.0012 0.0013 0.0000
O6 1.002 1.865 -4.087 1.002 1.865 -4.087 0.0098 -0.0107 -0.0178 0.0000
C7 2.785 -0.020 -3.101 2.671 0.089 -2.913 -0.0800 0.0857 0.1576 0.0240
C8 1.306 -1.794 -1.319 1.306 -1.794 -1.319 0.0141 -0.0025 -0.0243 0.0000
C9 1.656 -1.960 1.183 1.656 -1.960 1.183 0.0028 0.0040 -0.0025 0.0000
C10 0.409 -3.739 2.828 0.409 -3.739 2.828 -0.0027 0.0013 -0.0007 0.0000
C11 0.539 -4.103 5.375 0.539 -4.103 5.375 0.0004 0.0004 0.0002 0.0000
C12 -1.141 -6.136 5.947 -1.141 -6.136 5.947 -0.0001 -0.0002 -0.0006 0.0000
C13 -2.163 -6.852 3.710 -2.163 -6.852 3.710 0.0006 0.0007 0.0000 0.0000
O14 -1.247 -5.417 1.786 -1.247 -5.417 1.786 0.0000 -0.0003 0.0005 0.0000
H15 -3.690 8.480 -4.842 -3.690 8.480 -4.842 -0.0002 0.0001 -0.0001 0.0000
H16 -1.075 8.560 -2.524 -1.075 8.560 -2.524 0.0000 0.0000 -0.0001 0.0000
H17 -3.405 3.883 -5.063 -3.405 3.883 -5.063 0.0001 -0.0001 -0.0001 0.0000
H18 -1.422 2.149 -1.055 -1.422 2.149 -1.055 -0.0004 0.0001 0.0006 0.0000
H19 4.087 1.093 -1.789 4.087 1.093 -1.789 -0.0046 -0.0169 -0.0224 0.0000
H20 3.619 -0.822 -4.493 3.619 -0.822 -4.493 0.0524 -0.0511 -0.0953 0.0000
H21 -0.024 -3.041 -2.253 -0.024 -3.041 -2.253 -0.0014 -0.0009 0.0019 0.0000
H22 2.968 -0.691 2.111 2.968 -0.691 2.111 0.0015 -0.0007 0.0001 0.0000
H23 1.694 -3.041 6.667 1.694 -3.041 6.667 0.0000 0.0000 0.0001 0.0000
H24 -1.534 -6.951 7.765 -1.534 -6.951 7.765 0.0000 -0.0001 0.0002 0.0000
H25 -3.502 -8.282 3.184 -3.502 -8.282 3.184 -0.0003 -0.0003 -0.0001 0.0000

Sum of the work: 0.0240 hartree. Energy above the relaxed shape: 0.0220 hartree

## O=C(O)CC[SiH2]CC(=O)O

atom x y z x0 y0 z0 Fx Fy Fz work
O1 4.381 -0.391 -0.701 4.274 -0.588 -0.725 -0.0193 -0.0018 -0.0108 0.0013
C2 3.702 -1.038 1.329 3.801 -1.148 1.435 0.1033 -0.0529 0.0607 0.0112
O3 5.563 -2.606 2.953 5.274 -2.716 2.786 -0.0760 0.0398 0.0027 0.0086
C4 1.728 -0.352 3.049 1.526 -0.273 2.876 -0.1313 -0.0275 -0.2951 0.0377
C5 0.543 2.017 1.934 0.457 2.223 1.901 -0.0310 0.0614 -0.0083 0.0078
Si6 -0.219 2.457 -1.904 -0.246 2.520 -1.571 0.0263 -0.0219 0.0892 0.0138
C7 -1.502 -0.333 -3.322 -1.453 -0.539 -2.977 0.1258 -0.0680 0.2740 0.0574
C8 -3.641 -1.297 -2.021 -3.711 -1.462 -1.586 0.0091 -0.0756 0.1697 0.0428
O9 -3.559 -2.511 0.367 -3.680 -2.575 0.409 -0.0088 0.0694 -0.1337 -0.0045
O10 -5.790 -0.947 -3.098 -5.899 -0.853 -2.745 -0.0162 0.0053 -0.0084 -0.0004
H11 6.847 -3.322 2.018 6.624 -3.240 1.675 0.0311 -0.0125 -0.0340 0.0019
H12 -0.135 -1.802 2.894 0.112 -1.767 2.679 0.0527 0.0231 -0.0087 0.0078
H13 1.768 -0.274 4.687 2.013 -0.174 4.873 0.0442 0.0112 0.2774 0.0318
H14 1.763 3.776 2.535 1.726 3.777 2.396 -0.0205 -0.0290 -0.0164 0.0015
H15 -1.432 2.462 2.821 -1.309 2.590 2.898 0.0354 -0.0121 -0.0124 0.0009
H16 1.959 3.225 -3.043 1.893 3.429 -3.093 0.0367 0.0179 -0.0279 0.0013
H17 -2.057 4.268 -1.652 -2.315 4.393 -1.804 -0.0342 0.0339 -0.0051 0.0069
H18 -0.164 -2.094 -3.328 0.053 -1.928 -2.823 -0.0091 0.0371 0.0113 0.0049
H19 -1.998 -0.434 -4.834 -1.906 -0.215 -4.956 -0.0955 0.0098 -0.3301 0.0168
H20 -6.888 -1.514 -1.787 -7.230 -1.455 -1.653 -0.0226 -0.0076 0.0060 0.0040

Sum of the work: 0.2537 hartree. Energy above the relaxed shape: 0.2537 hartree

## CCCCOP(=O)(O)O

atom x y z x0 y0 z0 Fx Fy Fz work
C1 -3.572 -1.557 -2.007 -3.611 -1.501 -1.832 -0.0369 -0.0773 0.0536 0.0032
C2 -2.071 -2.724 0.378 -2.170 -2.990 0.166 -0.0317 -0.1100 -0.0991 0.0267
C3 0.646 -3.257 -0.801 0.640 -3.283 -0.410 -0.0621 0.1751 0.3100 0.0585
C4 1.896 -0.898 -1.066 2.015 -0.803 -0.738 0.1522 -0.0483 0.1722 0.0350
O5 1.560 0.695 1.405 1.768 0.642 1.568 0.0085 -0.0049 -0.0218 -0.0008
P6 1.773 3.762 1.371 1.586 3.583 1.360 -0.1762 -0.0840 -0.0299 0.0242
O7 -0.409 4.742 -0.317 -0.325 4.611 -0.339 0.0752 -0.0022 0.0410 0.0029
O8 1.144 4.251 4.262 1.297 4.387 4.216 0.1682 -0.0393 -0.0207 0.0107
O9 4.500 4.045 0.702 4.398 4.351 0.696 0.0562 0.0685 -0.0196 0.0077
H10 -3.367 -2.919 -3.584 -3.339 -2.326 -3.704 0.0155 0.0278 0.0000 0.0085
H11 -3.067 0.257 -1.707 -3.001 0.465 -1.901 0.0251 0.0667 -0.0313 0.0108
H12 -5.635 -1.523 -1.759 -5.629 -1.508 -1.432 0.0026 -0.0028 0.0077 0.0012
H13 -2.291 -1.862 2.167 -2.386 -2.077 2.003 0.0083 0.0116 0.0101 -0.0025
H14 -2.709 -4.972 0.495 -2.985 -4.875 0.351 0.0040 0.0572 0.0082 0.0016
H15 0.933 -4.540 -1.765 0.888 -4.351 -2.161 0.0320 -0.2154 -0.1982 0.0182
H16 1.347 -4.334 1.128 1.556 -4.358 1.092 0.0058 0.0301 -0.0385 0.0009
H17 1.349 0.106 -2.322 1.225 0.286 -2.298 -0.0775 0.1276 -0.1619 0.0143
H18 4.092 -0.940 -1.235 4.023 -1.095 -1.073 -0.0370 -0.0074 0.0006 0.0019
H19 -0.381 4.764 4.383 -0.412 4.884 4.575 -0.1491 0.0515 0.0134 0.0067
H20 4.561 5.836 0.091 4.461 5.959 -0.141 0.0170 -0.0246 0.0042 -0.0029

Sum of the work: 0.2269 hartree. Energy above the relaxed shape: 0.2305 hartree

## C[Si](C)(C)NC(=S)NCC#N

atom x y z x0 y0 z0 Fx Fy Fz work
C1 4.584 2.095 -1.418 4.493 1.974 -1.517 -0.0111 -0.0067 -0.0340 0.0026
Si2 1.047 1.941 -2.099 1.033 1.951 -2.079 0.0013 0.0076 0.0084 0.0001
C3 0.339 1.270 -5.432 0.362 1.269 -5.471 -0.0156 0.0143 -0.0287 0.0004
C4 -0.420 5.027 -1.188 -0.500 4.960 -1.130 -0.0402 -0.0130 -0.0360 0.0010
N5 -0.481 -0.749 -0.769 -0.424 -0.669 -0.583 0.0333 0.0544 0.0833 0.0109
C6 -0.544 -1.092 1.912 -0.532 -1.154 1.931 -0.0421 -0.0832 -0.0829 0.0015
S7 0.722 0.595 3.968 0.754 0.725 4.101 0.0302 0.0498 0.0450 0.0067
N8 -1.731 -3.406 2.578 -1.759 -3.306 2.591 0.0379 0.0592 0.0390 0.0027
C9 -2.034 -3.906 5.332 -2.115 -4.003 5.210 -0.0371 -0.0845 -0.0835 0.0107
C10 -3.304 -6.572 5.284 -3.360 -6.473 5.320 -0.0067 -0.0033 0.0134 0.0003
N11 -4.423 -8.493 5.318 -4.358 -8.414 5.365 0.0229 0.0361 -0.0028 0.0021
H12 5.000 2.266 0.571 4.924 2.308 0.466 0.0037 0.0057 0.0014 -0.0001
H13 5.219 0.246 -2.094 5.339 0.179 -2.072 0.0060 -0.0011 0.0050 0.0005
H14 5.574 3.482 -2.712 5.371 3.465 -2.640 -0.0127 -0.0099 0.0212 0.0021
H15 1.189 2.801 -6.631 1.154 2.751 -6.664 -0.0091 -0.0130 0.0077 0.0004
H16 -1.803 1.212 -5.882 -1.664 1.191 -5.846 0.0364 -0.0003 0.0090 0.0027
H17 1.244 -0.491 -6.023 1.199 -0.517 -6.071 -0.0043 -0.0001 -0.0017 0.0001
H18 0.381 6.600 -2.337 0.273 6.514 -2.246 -0.0104 -0.0109 0.0083 0.0014
H19 -0.225 5.370 0.728 -0.183 5.364 0.860 0.0141 0.0109 0.0392 0.0029
H20 -2.601 4.870 -1.335 -2.531 4.889 -1.465 0.0342 0.0065 -0.0093 0.0019
H21 -1.273 -2.034 -1.756 -1.235 -1.980 -1.711 -0.0232 -0.0376 -0.0310 -0.0022
H22 -2.703 -4.310 1.307 -2.679 -4.317 1.271 -0.0207 -0.0181 -0.0163 0.0001
H23 -0.331 -4.027 6.228 -0.298 -4.097 6.169 0.0454 -0.0014 0.0222 0.0001
H24 -3.279 -2.750 6.235 -3.259 -2.610 6.210 -0.0321 0.0386 0.0230 0.0021

Sum of the work: 0.0509 hartree. Energy above the relaxed shape: 0.0509 hartree

## CC(=O)CC/N=C\CCO

atom x y z x0 y0 z0 Fx Fy Fz work
C1 -3.114 -2.789 4.648 -3.408 -2.873 4.779 -0.0931 -0.0497 0.0697 0.0203
C2 -2.076 -1.798 2.368 -2.360 -1.747 2.394 -0.0087 -0.1206 0.0054 -0.0018
O3 -2.604 0.257 2.085 -2.659 0.475 1.898 -0.0114 0.1920 -0.0637 0.0272
C4 -1.060 -3.545 0.427 -0.936 -3.521 0.667 0.1183 -0.0279 0.1035 0.0194
C5 1.113 -2.428 -1.066 0.770 -2.162 -1.193 -0.0722 0.0684 -0.0882 0.0271
N6 2.834 -0.752 0.098 2.676 -0.795 0.252 -0.0443 -0.2333 0.1053 0.0166
C7 3.500 1.286 -0.295 3.524 1.300 -0.566 0.0414 0.1542 -0.1080 0.0162
C8 2.812 2.507 -2.744 2.881 2.704 -2.953 0.0593 0.1608 0.0463 0.0130
C9 0.477 4.779 -2.637 0.814 4.688 -2.540 0.4373 0.1304 0.0425 0.0698
O10 -1.399 3.884 -2.324 -1.617 3.624 -2.341 -0.4000 -0.2062 0.0969 0.0696
H11 -4.418 -4.678 4.106 -4.390 -4.640 4.376 0.0341 0.0486 0.0163 0.0036
H12 -1.757 -3.446 6.020 -1.839 -3.320 6.039 0.0049 -0.0037 0.0041 -0.0004
H13 -4.588 -1.211 5.732 -4.671 -1.544 5.697 0.0474 -0.0482 -0.0359 0.0067
H14 -0.063 -5.234 2.043 0.164 -4.824 1.827 -0.0243 0.0412 -0.0500 0.0111
H15 -2.362 -4.612 -0.489 -2.352 -4.655 -0.329 -0.0398 -0.0235 -0.0341 -0.0024
H16 1.685 -3.735 -2.555 1.732 -3.569 -2.360 0.0225 -0.0031 0.0145 0.0017
H17 -0.057 -1.010 -2.593 -0.347 -0.952 -2.428 0.0169 -0.0322 0.0300 -0.0009
H18 5.022 2.148 0.708 4.895 2.232 0.655 0.0034 0.0119 0.0178 -0.0002
H19 2.326 1.768 -4.312 2.279 1.431 -4.456 -0.0377 -0.0883 -0.0990 0.0229
H20 4.518 3.742 -3.597 4.590 3.668 -3.588 -0.0266 -0.0233 0.0303 0.0000
H21 0.803 6.093 -4.125 0.758 5.941 -4.170 -0.0051 0.0083 -0.0188 -0.0001
H22 1.624 5.874 -0.673 1.271 5.840 -0.882 -0.0340 -0.0065 -0.0389 0.0102
H23 -1.669 2.459 -0.855 -1.774 2.701 -0.773 0.0119 0.0506 -0.0462 0.0036

Sum of the work: 0.3333 hartree. Energy above the relaxed shape: 0.3250 hartree